Computed conformers (gas phase, atoms numbered as in the SMILES, hydrogens last, ±0.004 eV)

CO[C@@H]1CC[C@@H](N[C@@]23CCCC[C@H]2NCCC3)Cc2cnncc21

conformer  shape                                                                                                                                                                          relative energy (eV)
1          C1-O2-C3-C4 -67°; C5-C6-N7-C8 -161°; C6-N7-C8-C9 45°; N7 on C8 axial; C17 on C8 equatorial; N14 on C13 equatorial; N7 on C8 axial; C9 on C8 equatorial; C12 on C13 equatorial  0.000
2          C1-O2-C3-C4 -69°; C5-C6-N7-C8 -64°; C6-N7-C8-C9 78°; N7 on C8 axial; C17 on C8 equatorial; N14 on C13 equatorial; N7 on C8 axial; C9 on C8 equatorial; C12 on C13 equatorial   0.143
3          C1-O2-C3-C4 -70°; C5-C6-N7-C8 -99°; C6-N7-C8-C9 172°; N7 on C8 axial; C17 on C8 equatorial; N14 on C13 equatorial; N7 on C8 axial; C9 on C8 equatorial; C12 on C13 equatorial  0.154
4          C1-O2-C3-C4 73°; C5-C6-N7-C8 -65°; C6-N7-C8-C9 78°; N7 on C8 axial; C17 on C8 equatorial; N14 on C13 equatorial; N7 on C8 axial; C9 on C8 equatorial; C12 on C13 equatorial    0.164
5          C1-O2-C3-C4 -69°; C5-C6-N7-C8 -172°; C6-N7-C8-C9 56°                                                                                                                           0.257

CO[C@@H]1CC[C@@H](N[C@]23CCCC[C@@H]2NCCC3)Cc2cnncc21

conformer  shape                                                                                                                                                                                                            relative energy (eV)
1          C1-O2-C3-C4 -68°; C5-C6-N7-C8 -166°; C6-N7-C8-C9 -86°; N7 on C8 axial; C17 on C8 equatorial; N14 on C13 equatorial; N7 on C8 axial; C9 on C8 equatorial; C12 on C13 equatorial; hydrogen bond N7-H···N14 2.23 Å  0.000
2          C1-O2-C3-C4 -69°; C5-C6-N7-C8 -93°; C6-N7-C8-C9 -66°; N7 on C8 axial; C17 on C8 equatorial; N14 on C13 equatorial; N7 on C8 axial; C9 on C8 equatorial; C12 on C13 equatorial                                    0.051
3          C1-O2-C3-C4 -69°; C5-C6-N7-C8 -103°; C6-N7-C8-C9 -61°; N7 on C8 axial; C17 on C8 equatorial; N14 on C13 equatorial; N7 on C8 axial; C9 on C8 equatorial; C12 on C13 equatorial                                   0.122
4          C1-O2-C3-C4 -82°; C5-C6-N7-C8 -120°; C6-N7-C8-C9 -63°                                                                                                                                                            0.196
5          C1-O2-C3-C4 -81°; C5-C6-N7-C8 -169°; C6-N7-C8-C9 -89°; hydrogen bond N7-H···N14 2.19 Å                                                                                                                           0.242

CO[C@@H]1CC[C@H](N[C@@]23CCCC[C@@H]2NCCC3)Cc2cnncc21

conformer  shape                                                                                                                                                                     relative energy (eV)
1          C1-O2-C3-C4 -71°; C5-C6-N7-C8 131°; C6-N7-C8-C9 178°; N7 on C8 axial; C17 on C8 equatorial; N14 on C13 axial; N7 on C8 equatorial; C9 on C8 axial; C12 on C13 equatorial  0.000
2          C1-O2-C3-C4 -161°; C5-C6-N7-C8 160°; C6-N7-C8-C9 83°; N7 on C8 axial; C17 on C8 equatorial; N14 on C13 axial; N7 on C8 equatorial; C9 on C8 axial; C12 on C13 equatorial  0.043
3          C1-O2-C3-C4 -167°; C5-C6-N7-C8 133°; C6-N7-C8-C9 61°                                                                                                                      0.215
4          C1-O2-C3-C4 -68°; C5-C6-N7-C8 132°; C6-N7-C8-C9 62°                                                                                                                       0.267